Enthalpies of homolysis (computed, isolated molecules, 298.15 K, from a machine-learned potential, ±0.4 kcal/mol):

**CC(C=O)CO**

bond: radicals formed | enthalpy of homolysis (kcal/mol)
O-H: CC(C=O)C[O] + [H] | 106.9
C-H: [CH2]C(C=O)CO + [H] | 101.5
C-H: CC([CH]O)C=O + [H] | 96.2
C-O: [CH2]C(C)C=O + [OH] | 95.9
C-H: CC([C]=O)CO + [H] | 89.7
C-H: C[C](C=O)CO + [H] | 88.1
C-C: C[CH]CO + [CH]=O | 83.9
C-C: [CH3] + O=C[CH]CO | 81.6
C-C: C[CH]C=O + [CH2]O | 77.3

**CC(CO)B(O)O**

B-O: CC([B]O)CO + [OH] | 151.0
O-H: CC(CO)B([O])O + [H] | 115.0
O-H: CC(C[O])B(O)O + [H] | 105.5
C-B: C[CH]CO + O[B]O | 103.2
C-H: [CH2]C(CO)B(O)O + [H] | 101.1
C-O: [CH2]C(C)B(O)O + [OH] | 96.7
C-H: CC([CH]O)B(O)O + [H] | 95.4
C-H: C[C](CO)B(O)O + [H] | 91.0
C-C: [CH3] + OC[CH]B(O)O | 82.6
C-C: C[CH]B(O)O + [CH2]O | 81.7

**CC(CO)C(F)(F)F**

C-F: CC(CO)[C](F)F + [F] | 127.5
O-H: CC(C[O])C(F)(F)F + [H] | 105.3
C-H: [CH2]C(CO)C(F)(F)F + [H] | 102.8
C-C: C[CH]CO + F[C](F)F | 99.9
C-H: C[C](CO)C(F)(F)F + [H] | 99.9
C-H: CC([CH]O)C(F)(F)F + [H] | 95.3
C-O: [CH2]C(C)C(F)(F)F + [OH] | 94.5
C-C: [CH3] + OC[CH]C(F)(F)F | 92.7
C-C: C[CH]C(F)(F)F + [CH2]O | 86.9

**CC(CO)C(F)F**

C-F: CC([CH]F)CO + [F] | 121.9
O-H: CC(C[O])C(F)F + [H] | 105.4
C-H: [CH2]C(CO)C(F)F + [H] | 102.5
C-H: CC(CO)[C](F)F + [H] | 101.9
C-H: C[C](CO)C(F)F + [H] | 99.5
C-H: CC([CH]O)C(F)F + [H] | 95.5
C-C: C[CH]CO + F[CH]F | 95.1
C-O: [CH2]C(C)C(F)F + [OH] | 94.6
C-C: [CH3] + OC[CH]C(F)F | 92.1
C-C: C[CH]C(F)F + [CH2]O | 87.2